**Geometry and vibrations, calculated (gas phase, Å, at the energy minimum)**

C[S@@](=O)[N@]1C[C@H]1S(C)(=O)=O, C4H9NO3S2

Harmonic vibrations (cm^-1): 48, 72, 97, 148, 191, 200, 212, 254, 260, 318, 353, 361, 430, 501, 528, 530, 630, 710, 722, 800, 887, 947, 954, 958, 974, 981, 1018, 1097, 1141, 1148, 1155, 1184, 1230, 1336, 1346, 1352, 1388, 1455, 1460, 1464, 1465, 1474, 3051, 3062, 3132, 3160, 3162, 3169, 3170, 3179, 3247
Zero-point energy: 372 kJ/mol
Entropy at 298.15 K (vibrations below 60 cm^-1 counted as 60): 440.3 J/(mol K)
Rotational constants (GHz): 2.315, 0.555, 0.551

19
C[S@@](=O)[N@]1C[C@H]1S(C)(=O)=O C4H9NO3S2
H -1.630 1.286 -1.479
C 1.344 0.049 0.752
S -0.436 2.173 0.335
S -0.301 -1.972 0.009
O 0.621 2.617 -0.523
N 0.319 -0.383 -0.208
C -1.881 1.935 -0.645
H -2.666 1.511 -0.024
H 2.086 0.708 0.330
H -0.657 0.162 1.689
C -0.052 0.528 0.867
H -2.170 2.922 -0.998
H 1.646 -0.672 1.501
H 0.937 -2.310 -1.993
O -0.785 2.916 1.508
H 1.935 -2.527 -0.516
O -0.063 -2.426 1.389
C 0.976 -2.725 -0.990
H 0.775 -3.793 -1.003

C[S@@](=O)[N@@]1C[C@H]1c1ccc(N)cc1, C9H12N2OS

Harmonic vibrations (cm^-1): 38, 52, 91, 148, 165, 205, 228, 236, 287, 314, 346, 377, 411, 417, 420, 505, 514, 560, 614, 619, 651, 704, 712, 751, 824, 835, 842, 860, 948, 951, 952, 968, 983, 1014, 1034, 1091, 1103, 1128, 1141, 1153, 1174, 1204, 1210, 1293, 1313, 1328, 1338, 1361, 1415, 1459, 1468, 1474, 1507, 1565, 1632, 1657, 1675, 3052, 3121, 3140, 3162, 3164, 3166, 3176, 3183, 3216, 3222, 3570, 3674
Zero-point energy: 527 kJ/mol
Entropy at 298.15 K (vibrations below 60 cm^-1 counted as 60): 462.3 J/(mol K)
Rotational constants (GHz): 1.415, 0.439, 0.420

25
C[S@@](=O)[N@@]1C[C@H]1c1ccc(N)cc1 C9H12N2OS
C 0.550 -2.273 1.190
C -0.709 -1.979 0.659
C -1.088 -0.670 0.409
C 1.061 1.297 -2.341
H -1.395 -2.787 0.439
C 1.024 0.091 1.229
S -0.683 1.717 -2.361
H -0.031 2.479 1.149
H 2.388 -1.421 1.906
N 0.904 -3.588 1.488
C 1.415 -1.217 1.478
H 1.286 0.864 -3.312
H 1.895 -3.757 1.510
H -2.275 3.244 0.376
C -0.224 0.390 0.682
H -2.056 -0.483 -0.029
H -2.568 1.597 -0.383
H 1.639 2.204 -2.183
N -0.659 2.507 -0.857
C -1.857 2.335 -0.032
H 1.231 0.570 -1.551
C -0.558 1.824 0.466
O -1.421 0.441 -2.331
H 0.425 -4.281 0.937
H 1.707 0.898 1.464

C[S@@](=O)[N@]1C[C@@H]1c1ccc(N)cc1, C9H12N2OS

Harmonic vibrations (cm^-1): 19, 50, 61, 134, 167, 211, 223, 268, 284, 308, 353, 361, 401, 414, 482, 494, 524, 570, 607, 621, 652, 707, 716, 754, 826, 839, 843, 867, 941, 955, 957, 970, 973, 1015, 1035, 1093, 1096, 1124, 1142, 1150, 1173, 1199, 1214, 1288, 1309, 1330, 1331, 1356, 1408, 1456, 1464, 1469, 1501, 1565, 1632, 1658, 1676, 3050, 3121, 3141, 3157, 3167, 3168, 3175, 3185, 3198, 3222, 3568, 3671
Zero-point energy: 527 kJ/mol
Entropy at 298.15 K (vibrations below 60 cm^-1 counted as 60): 465.1 J/(mol K)
Rotational constants (GHz): 1.572, 0.417, 0.396

25
C[S@@](=O)[N@]1C[C@@H]1c1ccc(N)cc1 C9H12N2OS
H -0.058 -0.345 2.408
H 4.218 1.367 1.742
C 0.326 1.547 -0.360
C -1.818 -3.272 -1.389
H -1.176 -4.007 -1.869
H 2.112 2.601 -0.897
N 3.664 1.973 1.161
H 4.158 2.229 0.323
C 1.639 1.952 -0.172
H -1.730 0.264 -1.791
H -2.401 -3.724 -0.591
C 1.729 0.697 1.875
C 2.360 1.527 0.945
O -0.092 -1.388 -1.863
C -2.360 0.116 -0.922
C 0.414 0.303 1.681
H -3.415 0.317 -1.045
H -0.207 1.879 -1.240
H -2.461 -2.792 -2.123
C -0.306 0.715 0.560
S -0.738 -2.021 -0.698
H -2.363 0.508 1.238
C -1.717 0.267 0.402
N -2.049 -1.080 -0.124
H 2.273 0.363 2.749

C[S@@](=O)[N@@]1C[C@H]1c1ccco1, C7H9NO2S

Harmonic vibrations (cm^-1): 4, 81, 99, 166, 188, 208, 227, 304, 358, 404, 452, 547, 586, 606, 614, 710, 733, 748, 823, 859, 882, 897, 914, 956, 969, 991, 1010, 1036, 1103, 1110, 1134, 1148, 1163, 1179, 1226, 1259, 1287, 1335, 1391, 1436, 1460, 1470, 1503, 1545, 1649, 3055, 3120, 3151, 3164, 3169, 3224, 3262, 3273, 3292
Zero-point energy: 404 kJ/mol
Entropy at 298.15 K (vibrations below 60 cm^-1 counted as 60): 421.8 J/(mol K)
Rotational constants (GHz): 1.695, 0.790, 0.708

20
C[S@@](=O)[N@@]1C[C@H]1c1ccco1 C7H9NO2S
H 1.668 -0.763 1.020
O 1.107 1.856 0.208
C -1.734 1.143 1.075
H 2.928 0.271 1.755
C -0.800 0.139 -1.819
H -1.759 -1.060 1.142
H -2.637 1.258 1.656
C -1.243 -0.209 0.716
C 0.009 -0.608 -2.731
O 0.175 -1.532 -0.706
C -0.658 -0.452 -0.608
N -0.591 0.584 1.791
C 1.893 -0.058 1.817
H -1.512 1.928 0.361
H 1.684 -0.484 2.795
S 0.887 1.406 1.593
C 0.574 -1.602 -2.005
H -1.387 1.014 -2.031
H 0.152 -0.427 -3.781
H 1.244 -2.405 -2.247